# Conformers, computed (gas phase, atoms numbered as in the SMILES, hydrogens last, machine-learned potential, ±0.004 eV)

## CC(C)[C@H]1CCC[C@@H]1C(N)=O

conformer: shape | ΔE (eV)
1: C1-C2-C4-C5 56°; C7-C8-C9-N10 97°; C8-C9-N10-H27 -172° | 0.000
2: C1-C2-C4-C5 180°; C7-C8-C9-N10 165°; C8-C9-N10-H27 10° | 0.029
3: C1-C2-C4-C5 -52°; C7-C8-C9-N10 132°; C8-C9-N10-H27 179° | 0.057
4: C1-C2-C4-C5 -66°; C7-C8-C9-N10 168°; C8-C9-N10-H27 171° | 0.063
5: C1-C2-C4-C5 173°; C7-C8-C9-N10 153°; C8-C9-N10-H27 169° | 0.076

## O=C(O)c1ccc(-c2ccncc2)[nH]1

1: O1-C2-O3-H15 0°; O1-C2-C4-C5 180°; C6-C7-C8-C9 180° | 0.000
2: O1-C2-O3-H15 0°; O1-C2-C4-C5 0°; C6-C7-C8-C9 0° | 0.057
3: O1-C2-O3-H15 -179°; O1-C2-C4-C5 -178°; C6-C7-C8-C9 -158° | 0.192

## C=C[C@H](C[C@@H](C=C)S(C)(=O)=O)c1ccc(C)cc1

1: C1-C2-C3-C4 1°; C2-C3-C4-C5 -178°; C3-C4-C5-C6 163°; C4-C5-C6-C7 -121°; C4-C5-S8-C9 179° | 0.000
2: C1-C2-C3-C4 -118°; C2-C3-C4-C5 63°; C3-C4-C5-C6 68°; C4-C5-C6-C7 -122°; C4-C5-S8-C9 173° | 0.007
3: C1-C2-C3-C4 10°; C2-C3-C4-C5 72°; C3-C4-C5-C6 79°; C4-C5-C6-C7 5°; C4-C5-S8-C9 -62° | 0.040
4: C1-C2-C3-C4 2°; C2-C3-C4-C5 179°; C3-C4-C5-C6 86°; C4-C5-C6-C7 -132°; C4-C5-S8-C9 177° | 0.060
5: C1-C2-C3-C4 -115°; C2-C3-C4-C5 -178°; C3-C4-C5-C6 165°; C4-C5-C6-C7 8°; C4-C5-S8-C9 -61° | 0.065

## CC(=O)/C=C/[C@H](O)C(C)=O

1: C1-C2-C4-C5 180°; C4-C5-C6-O7 7°; C5-C6-O7-H17 -125°; C5-C6-C8-C9 -54°; hydrogen bond O7-H···O10 1.97 Å | 0.000
2: C1-C2-C4-C5 -2°; C4-C5-C6-O7 -132°; C5-C6-O7-H17 -121°; C5-C6-C8-C9 -62°; hydrogen bond O7-H···O10 1.97 Å | 0.032
3: C1-C2-C4-C5 -3°; C4-C5-C6-O7 -131°; C5-C6-O7-H17 -118°; C5-C6-C8-C9 -66°; hydrogen bond O7-H···O10 1.97 Å | 0.034
4: C1-C2-C4-C5 -173°; C4-C5-C6-O7 -128°; C5-C6-O7-H17 -124°; C5-C6-C8-C9 -56°; hydrogen bond O7-H···O10 1.97 Å | 0.064

## CCc1c(OC(F)(F)F)c(C)c2cc(C)c3nccnc3c2c1O

1: C1-C2-C3-C4 -95°; C3-C4-O5-C6 -95°; C4-O5-C6-F7 -66°; C22-C23-O24-H39 -2°; hydrogen bond O24-H···N20 1.72 Å | 0.000
2: C1-C2-C3-C4 -111°; C3-C4-O5-C6 95°; C4-O5-C6-F7 -69°; C22-C23-O24-H39 2°; hydrogen bond O24-H···N20 1.71 Å | 0.007
3: C1-C2-C3-C4 -89°; C3-C4-O5-C6 -98°; C4-O5-C6-F7 -122°; C22-C23-O24-H39 -1°; hydrogen bond O24-H···N20 1.72 Å | 0.058

## CC[C@H](CCN)c1ncnc(/C=C/CNC(=O)Oc2ccco2)n1

1: C1-C2-C3-C4 -65°; C2-C3-C4-C5 -176°; C3-C4-C5-N6 -56°; C4-C5-N6-H35 -54°; C2-C3-C7-N8 51° | 0.000
2: C1-C2-C3-C4 -67°; C2-C3-C4-C5 -177°; C3-C4-C5-N6 -57°; C4-C5-N6-H35 77°; C2-C3-C7-N8 -133° | 0.018
3: C1-C2-C3-C4 -73°; C2-C3-C4-C5 161°; C3-C4-C5-N6 62°; C4-C5-N6-H35 53°; C2-C3-C7-N8 66° | 0.025
4: C1-C2-C3-C4 60°; C2-C3-C4-C5 170°; C3-C4-C5-N6 -63°; C4-C5-N6-H35 63°; C2-C3-C7-N8 -81° | 0.050
5: C1-C2-C3-C4 58°; C2-C3-C4-C5 58°; C3-C4-C5-N6 60°; C4-C5-N6-H35 -63°; C2-C3-C7-N8 -67° | 0.063